## Geometry and vibrations (calculated, isolated molecules, Å, at the energy minimum)

### COc1ccc(C/C=C/[Si](C)(C)C)cc1, C13H20OSi

Frequencies (harmonic, cm-1): 20, 24, 36, 74, 84, 113, 152, 153, 158, 171, 174, 192, 193, 222, 240, 262, 290, 303, 338, 342, 411, 423, 489, 524, 584, 634, 646, 675, 694, 698, 712, 715, 734, 767, 786, 807, 825, 835, 858, 861, 865, 901, 948, 958, 976, 986, 1024, 1032, 1084, 1125, 1183, 1194, 1200, 1214, 1224, 1235, 1285, 1286, 1287, 1293, 1334, 1335, 1352, 1372, 1453, 1458, 1460, 1462, 1470, 1470, 1477, 1479, 1480, 1506, 1518, 1557, 1630, 1659, 1667, 3019, 3020, 3025, 3025, 3026, 3054, 3087, 3100, 3106, 3107, 3109, 3111, 3112, 3112, 3119, 3156, 3172, 3173, 3204, 3218
Zero-point energy: 776 kJ/mol
Entropy at 298.15 K (vibrations below 60 cm^-1 counted as 60): 572.0 J/(mol K)
Rotational constants (GHz): 0.968, 0.217, 0.203

35
COc1ccc(C/C=C/[Si](C)(C)C)cc1 C13H20OSi
H -0.5580 -2.7914 1.4518
C -1.1296 2.8149 2.4262
H -2.9973 -1.2870 -2.3612
H -2.3187 -1.7441 -0.0236
H 1.0887 -1.6184 -3.5958
H -0.0537 0.4688 0.2677
H -1.9211 2.2242 2.8891
C 0.1868 -2.1729 0.9427
H 0.2065 0.7276 4.5631
H -1.4615 3.0870 1.4230
C 0.9704 1.3493 4.0944
H 0.6699 -1.0859 2.7851
H 1.1094 2.2319 4.7210
H 0.2066 -0.3292 -5.2488
O -1.4848 -1.1544 -4.3746
C -1.0073 -1.4166 -3.1273
H 1.1164 -2.7484 0.9679
C 0.7038 -1.8965 -1.5063
C -1.9609 -1.4583 -2.1080
C 1.8012 2.9329 1.6121
H 1.9311 3.8529 2.1845
H 1.7496 -2.0634 -1.2807
C 0.3834 -0.9133 1.7504
H -1.0155 3.7356 3.0009
C -0.5374 -1.1088 -5.4220
C 0.2353 0.3424 1.3104
C 0.3320 -1.6391 -2.8270
H 2.7601 2.4140 1.5850
H 1.5440 3.2108 0.5889
Si 0.4731 1.8541 2.3656
H 1.9077 0.7913 4.0953
H -0.0329 -2.0695 -5.5400
H -1.0967 -0.8807 -6.3231
C -1.5710 -1.7177 -0.8063
C -0.2297 -1.9421 -0.4806

### COc1ccc(C/C=C\[Si](C)(C)C)cc1, C13H20OSi

Frequencies (harmonic, cm-1): 17, 30, 43, 74, 96, 110, 148, 151, 161, 168, 181, 201, 218, 220, 233, 254, 268, 340, 364, 396, 424, 452, 498, 525, 566, 610, 646, 675, 677, 697, 700, 706, 726, 771, 780, 791, 822, 840, 858, 863, 864, 879, 935, 945, 979, 1016, 1032, 1034, 1084, 1126, 1182, 1183, 1196, 1214, 1227, 1255, 1284, 1287, 1288, 1295, 1314, 1337, 1357, 1398, 1452, 1457, 1460, 1461, 1468, 1471, 1478, 1479, 1483, 1506, 1518, 1554, 1630, 1650, 1665, 3020, 3024, 3026, 3026, 3032, 3078, 3087, 3098, 3104, 3108, 3110, 3111, 3113, 3114, 3126, 3156, 3171, 3179, 3203, 3218
Zero-point energy: 777 kJ/mol
Entropy at 298.15 K (vibrations below 60 cm^-1 counted as 60): 567.7 J/(mol K)
Rotational constants (GHz): 1.470, 0.197, 0.187

35
COc1ccc(C/C=C\[Si](C)(C)C)cc1 C13H20OSi
H -2.9036 2.8834 -2.8533
H -1.8465 -2.0746 2.2244
C -0.4418 0.9041 -2.3703
C 0.3511 -0.0563 -1.8731
H -2.3338 2.0394 0.0692
H 0.0350 -5.4650 4.3254
C -0.8434 -2.0278 1.8249
H 0.9265 -5.4599 2.7882
C 1.3903 -2.9295 1.7603
H 1.6369 3.1856 -1.1079
H 1.0916 1.0385 -0.1922
H -1.5958 3.4833 -3.8723
H 1.2726 3.6676 -2.7616
H 2.1342 -3.6434 2.0780
H 0.4036 -1.0203 -2.3730
H -0.7127 2.1841 0.7464
C -0.4832 -1.0679 0.8978
H -2.1856 4.4606 -2.5282
Si -0.7170 2.6344 -1.7148
H -0.9843 0.6419 -3.2766
H 2.2432 -0.0820 -0.8965
H 1.4233 -4.3769 4.1119
C -1.4077 2.6148 0.0249
C -1.9656 3.4408 -2.8468
C 1.7358 -1.9486 0.8272
C 0.8705 3.6228 -1.7487
H -1.2213 -0.3528 0.5576
O -0.3560 -3.8743 3.1693
C 0.0946 -2.9671 2.2608
H 0.6960 4.6459 -1.4109
C 0.8176 -1.0086 0.3838
C 0.5704 -4.8435 3.6157
H -1.6332 3.6329 0.3484
H 2.7482 -1.9263 0.4442
C 1.1904 0.0446 -0.6324

### COc1ccc(C/C=C\c2ccc(Cl)cc2)cc1, C16H15ClO

Frequencies (harmonic, cm-1): 18, 25, 45, 75, 86, 117, 131, 185, 201, 258, 271, 288, 311, 353, 364, 380, 414, 421, 427, 480, 517, 522, 566, 583, 639, 645, 691, 705, 725, 749, 793, 816, 828, 836, 845, 852, 863, 940, 964, 970, 979, 991, 999, 1031, 1033, 1052, 1083, 1120, 1126, 1129, 1183, 1196, 1202, 1205, 1210, 1214, 1224, 1277, 1284, 1306, 1314, 1337, 1339, 1362, 1425, 1443, 1456, 1480, 1494, 1506, 1518, 1531, 1553, 1609, 1628, 1642, 1664, 1694, 3021, 3033, 3071, 3088, 3142, 3158, 3163, 3171, 3178, 3180, 3195, 3204, 3212, 3213, 3218
Zero-point energy: 700 kJ/mol
Entropy at 298.15 K (vibrations below 60 cm^-1 counted as 60): 537.7 J/(mol K)
Rotational constants (GHz): 0.677, 0.151, 0.134

33
COc1ccc(C/C=C\c2ccc(Cl)cc2)cc1 C16H15ClO
C -0.3839 1.2646 4.4378
H -3.4751 1.5955 3.1342
C -2.5216 0.8513 0.7725
H -0.9366 2.3666 -1.6768
H 1.3572 0.6180 3.3727
H -0.7676 -1.1377 -0.5260
H 2.7445 0.2546 -3.6944
H -2.2664 1.8508 5.2768
C 0.0056 -0.8160 -1.2116
C 0.1162 0.5285 -1.5381
H -3.5557 0.5562 0.9129
C -0.7783 1.5878 -0.9276
C -1.7446 1.5358 4.3855
H 3.4159 -4.1006 -3.4659
C 0.8652 -1.7749 -1.7541
C 1.8536 -1.3813 -2.6476
C -2.1165 1.0848 -0.4837
C 1.9747 -0.0330 -2.9926
H 0.1582 0.3432 1.2408
C -2.4138 1.3893 3.1788
H 2.8077 -3.7477 -1.8338
C -1.7466 0.9899 2.0154
C 2.6406 -3.5938 -2.9013
C 1.1163 0.9010 -2.4439
C 0.3032 0.8439 3.3079
C -0.3795 0.7056 2.1055
H -2.8391 0.9131 -1.2736
H -0.2632 2.0643 -0.0909
H 0.7432 -2.8098 -1.4743
O 2.7397 -2.2253 -3.2417
H 1.6655 -3.9995 -3.1768
H 1.2180 1.9419 -2.7245
Cl 0.4633 1.4327 5.9383